Calculated geometry and vibrations (isolated molecules, Å, at the energy minimum):

O/N=C/[C@H]1c2ccc(OCc3cc(F)cc(O)n3)cc2N[C@@H]1F, C15H13F2N3O3

36
O/N=C/[C@H]1c2ccc(OCc3cc(F)cc(O)n3)cc2N[C@@H]1F
C -1.8751 4.5441 0.2864
N -0.6527 4.1266 0.0023
C 1.6194 -3.6663 1.7958
H 1.2325 -0.8524 -2.7061
C 0.4878 -1.9110 0.4591
H 0.7729 -5.1258 -0.2587
H -4.0141 4.4141 -0.0350
F -3.9208 2.5414 -1.8507
O 1.0036 1.4901 -1.8257
C -2.8528 3.0625 -1.2454
O 2.7112 -4.3293 3.5871
C 0.3320 -4.1339 -0.3124
H -0.4826 -3.5211 1.5876
H 0.0982 -0.6302 2.1315
H 0.3657 1.4393 0.8258
N 0.9648 -3.3075 -1.2860
O -2.0003 5.5081 1.2170
C 0.5064 0.4866 0.3399
H 0.8192 -3.5545 -2.2510
H 2.6103 -3.5332 1.3665
H -1.4581 1.8155 -2.3208
H 2.4634 -4.6311 4.4636
C 0.3447 -0.6900 1.0799
H 1.3124 3.4581 -1.9663
C 0.9811 -0.8285 -1.6556
H 1.4985 2.8387 -0.3245
C 0.8087 -1.9689 -0.8984
C 0.8987 2.7674 -1.2329
C -0.5222 3.1668 -0.9245
N 1.4683 -4.0840 2.9886
C -3.0369 4.0484 -0.3044
F -1.0159 -4.3324 -0.6325
C 0.4060 -3.3221 0.9922
C 0.8236 0.4050 -1.0142
C -1.5925 2.5930 -1.5859
H -1.1054 5.7166 1.5079

Frequencies (harmonic, cm-1): 16, 19, 24, 44, 70, 83, 142, 154, 170, 192, 202, 212, 245, 259, 284, 300, 331, 343, 345, 383, 404, 416, 443, 474, 497, 511, 513, 533, 546, 566, 580, 585, 619, 643, 659, 662, 704, 746, 749, 760, 795, 814, 854, 858, 867, 885, 940, 948, 952, 972, 987, 996, 1004, 1023, 1028, 1048, 1090, 1122, 1139, 1150, 1158, 1170, 1195, 1204, 1216, 1259, 1266, 1274, 1283, 1294, 1300, 1324, 1353, 1367, 1381, 1392, 1420, 1432, 1443, 1482, 1499, 1503, 1523, 1540, 1648, 1652, 1667, 1679, 1699, 3057, 3110, 3110, 3121, 3122, 3187, 3203, 3220, 3234, 3240, 3616, 3791, 3844
Zero-point energy: 708.1 kJ/mol
Entropy at 298.15 K (vibrations below 60 cm^-1 counted as 60): 598.2 J/(mol K)
Rotational constants (GHz): 0.459, 0.111, 0.105

O/N=C\[C@H]1c2ccc(OCc3cc(F)cc(O)n3)cc2N[C@H]1F, C15H13F2N3O3

36
O/N=C\[C@H]1c2ccc(OCc3cc(F)cc(O)n3)cc2N[C@H]1F
C -0.2450 -3.4506 3.7900
C 0.4824 -0.1944 2.4315
O 1.2652 -4.7281 2.7918
H 0.9737 -1.1892 5.4588
C -0.3951 1.8680 -3.0838
C 0.4136 -1.1086 4.5318
H -1.2032 -3.3238 4.2725
O -1.1814 2.2100 -6.4789
C 0.1064 0.1977 0.1187
H 0.0817 -3.1294 0.7894
H -1.2617 0.1508 -2.1790
C -0.3109 0.6899 -2.1579
F -0.9378 -1.0625 4.9149
C 0.6303 -2.2642 3.5447
H 1.6752 -2.5754 3.6082
H 0.4701 0.0142 -2.5181
N -0.7454 1.5508 -4.3401
F 0.0323 5.4129 -3.2913
O -0.0198 1.1441 -0.8557
C -0.5776 3.8745 -4.9359
H 0.4851 0.9381 4.1795
C 0.3960 -1.5721 2.2203
H -1.3150 1.2556 -6.4845
N 0.7585 0.0535 3.7844
C -0.1211 3.1578 -2.6708
C -0.2234 4.1498 -3.6377
C 0.0044 -1.1716 -0.1105
H 1.3475 -5.6701 2.6285
H 0.1570 3.3831 -1.6553
N 0.0197 -4.6486 3.4393
C -0.8287 2.5312 -5.2202
H 0.4138 1.7783 1.5429
C 0.3480 0.7093 1.3999
H -0.6586 4.6410 -5.6891
H -0.1915 -1.5581 -1.0975
C 0.1553 -2.0640 0.9590

Frequencies (harmonic, cm-1): 15, 20, 39, 53, 76, 84, 110, 123, 175, 197, 206, 211, 216, 238, 252, 256, 324, 346, 366, 411, 428, 447, 465, 491, 509, 514, 521, 549, 572, 582, 588, 598, 642, 660, 663, 665, 712, 740, 744, 783, 801, 814, 852, 855, 856, 867, 894, 927, 938, 958, 962, 1003, 1008, 1027, 1052, 1052, 1090, 1117, 1129, 1143, 1158, 1178, 1193, 1212, 1250, 1261, 1267, 1273, 1288, 1300, 1313, 1331, 1353, 1365, 1379, 1391, 1398, 1429, 1440, 1482, 1499, 1508, 1525, 1541, 1649, 1656, 1668, 1680, 1706, 3018, 3061, 3063, 3130, 3195, 3202, 3212, 3229, 3240, 3252, 3615, 3791, 3845
Zero-point energy: 708.7 kJ/mol
Entropy at 298.15 K (vibrations below 60 cm^-1 counted as 60): 602.1 J/(mol K)
Rotational constants (GHz): 0.659, 0.086, 0.078

O/N=C\[C@H]1c2ccc(OCc3cc(F)cc(O)n3)cc2N[C@@H]1F, C15H13F2N3O3

36
O/N=C\[C@H]1c2ccc(OCc3cc(F)cc(O)n3)cc2N[C@@H]1F
O 1.9427 -0.3528 -1.6539
H -1.3844 1.3168 3.3595
C -0.0826 0.6078 -0.6954
C 0.2486 -2.5541 -2.1478
H 2.9638 -0.1338 0.6324
C 1.2881 0.7218 1.7051
C 1.2347 0.1655 -0.6056
O -2.2933 -2.1903 -5.2989
C 1.9421 0.2162 0.6006
C -0.4200 3.1890 3.0602
C -0.4261 1.6863 2.9986
O -1.3919 3.0692 5.0365
F 0.2492 -0.1493 4.3667
C -0.7153 1.1191 0.4440
H 0.9293 1.6829 4.7614
C -0.7214 -3.5193 -2.3783
H 2.5374 0.3349 3.3230
N 1.7877 0.9232 2.9985
C -0.0334 1.1713 1.6394
H 0.9309 -2.6257 -1.3160
H -1.7314 3.7085 5.6663
H -1.7411 1.4560 0.3758
H -2.3574 -4.1818 -3.6127
C 0.2828 -1.4928 -3.0330
H -0.6322 0.5455 -1.6214
C 1.3072 -0.3933 -2.9130
N -0.5559 -1.3667 -4.0719
H 0.8413 0.5625 -3.1577
C -1.4565 -2.3176 -4.2525
F -0.8021 -4.5629 -1.5520
H -2.0444 -1.3722 -5.7433
C 0.6823 1.0905 3.8861
C -1.6014 -3.4357 -3.4313
H 2.1043 -0.5717 -3.6331
N -0.8832 3.8914 4.0195
H 0.0015 3.7614 2.2441

Frequencies (harmonic, cm-1): 15, 19, 28, 50, 61, 82, 136, 157, 164, 195, 210, 212, 223, 247, 266, 306, 340, 361, 384, 402, 443, 445, 459, 502, 510, 514, 534, 544, 545, 571, 581, 615, 632, 660, 664, 691, 700, 745, 746, 763, 802, 811, 854, 858, 866, 870, 900, 932, 946, 954, 977, 995, 1004, 1023, 1024, 1048, 1091, 1105, 1123, 1142, 1158, 1171, 1196, 1204, 1209, 1266, 1267, 1276, 1288, 1299, 1322, 1330, 1350, 1366, 1381, 1386, 1395, 1420, 1430, 1482, 1499, 1502, 1523, 1541, 1648, 1653, 1667, 1681, 1696, 3055, 3103, 3109, 3143, 3185, 3188, 3204, 3221, 3236, 3241, 3616, 3791, 3843
Zero-point energy: 709.3 kJ/mol
Entropy at 298.15 K (vibrations below 60 cm^-1 counted as 60): 596.7 J/(mol K)
Rotational constants (GHz): 0.535, 0.105, 0.104

O/N=C/[C@H]1c2nc(Cl)ccc2[C@H]1CNc1ccccc1, C15H14ClN3O

34
O/N=C/[C@H]1c2nc(Cl)ccc2[C@H]1CNc1ccccc1
C -2.6315 3.0489 0.6270
C 2.0155 -1.0726 -1.5444
H -1.7252 -0.7210 -0.6609
N -1.2358 -0.3176 1.3220
N 1.2448 -1.8559 1.8943
H -2.7957 4.6854 2.0110
C -1.8816 2.9483 2.8975
C -1.6225 1.0115 1.4619
C -2.2128 1.7378 0.4216
H 0.2229 0.8966 -0.5632
H -1.0093 1.0908 3.5185
C 1.3901 -1.4799 -4.0839
H 1.2222 -1.6853 -5.1297
N 2.9865 -1.6257 -2.2537
C -1.4623 1.6420 2.7039
C 0.3429 -0.1872 -0.6001
H -0.5574 -0.6229 -3.7151
H 2.9446 -2.2617 0.8298
C 0.4010 -0.8908 -3.2929
H -2.3580 1.2846 -0.5483
H 1.0329 -2.9600 3.3850
H 2.4135 0.2628 0.1286
H -1.7463 3.4092 3.8662
C 2.0407 -1.6625 0.9204
H -3.0890 3.5874 -0.1917
C -0.8834 -0.8445 0.0223
C 2.6274 -1.8150 -3.5218
H -0.5785 -0.6244 2.0235
Cl 3.8147 -2.5408 -4.5520
C 0.7570 -0.6964 -1.9703
C -2.4702 3.6669 1.8595
O 1.7227 -2.8803 2.7224
C 1.8038 -0.6115 -0.1134
H -0.7238 -1.9163 0.1261

Frequencies (harmonic, cm-1): 26, 33, 47, 52, 64, 99, 108, 140, 178, 187, 229, 251, 307, 323, 328, 360, 385, 403, 414, 426, 436, 493, 512, 520, 555, 604, 627, 637, 695, 705, 724, 730, 762, 765, 793, 822, 833, 837, 867, 888, 921, 957, 974, 980, 991, 993, 997, 1013, 1048, 1066, 1098, 1115, 1121, 1130, 1149, 1170, 1172, 1186, 1200, 1225, 1240, 1243, 1288, 1294, 1297, 1332, 1341, 1348, 1362, 1400, 1432, 1442, 1454, 1473, 1499, 1531, 1546, 1616, 1636, 1638, 1656, 1701, 3045, 3054, 3069, 3110, 3115, 3167, 3180, 3190, 3195, 3199, 3211, 3222, 3569, 3840
Zero-point energy: 697.5 kJ/mol
Entropy at 298.15 K (vibrations below 60 cm^-1 counted as 60): 566.5 J/(mol K)
Rotational constants (GHz): 0.561, 0.150, 0.126

O/N=C\[C@H]1c2nc(Cl)ccc2[C@H]1CNc1ccccc1, C15H14ClN3O

34
O/N=C\[C@H]1c2nc(Cl)ccc2[C@H]1CNc1ccccc1
C 0.3100 -3.5614 3.0780
N -0.9826 3.7602 -1.7933
C 0.4147 -0.3531 -0.5666
H 3.5110 -2.7177 2.3996
H -1.1045 -0.3525 -2.0787
C 2.4344 -2.7644 2.3108
H -0.2822 -4.1427 3.7712
C -1.5805 1.4027 -0.7598
H 0.8839 0.3617 0.1252
C 1.6969 -3.5202 3.2105
C -0.1013 4.1942 -2.6911
Cl -0.1123 5.8952 -3.0126
C -1.4743 1.5947 0.7169
C -0.0304 1.5651 -2.2208
C 1.8083 -2.0522 1.2904
C 0.4185 -2.0954 1.1538
H 1.4883 3.8811 -4.0895
H -3.3276 -0.4615 1.7848
H -1.3991 -2.9067 1.9598
C 0.8791 2.0291 -3.1541
N -0.2498 -1.4319 0.1289
C -0.5712 0.3691 -1.4590
H 2.4070 -1.4676 0.6071
H -1.2070 -1.2159 0.3688
H 1.5913 1.4081 -3.6788
H -2.6169 1.2035 -1.0299
C 0.8244 3.4051 -3.3848
H -0.8477 2.3814 1.1172
O -2.8736 -0.0923 1.0234
N -2.0888 0.9214 1.6104
H 1.2125 -0.7595 -1.1941
H 2.1878 -4.0654 4.0030
C -0.8963 2.4506 -1.6102
C -0.3221 -2.8626 2.0638

Frequencies (harmonic, cm-1): 22, 30, 43, 72, 86, 99, 135, 162, 173, 202, 220, 238, 258, 300, 337, 398, 406, 415, 427, 452, 485, 509, 522, 557, 570, 616, 626, 652, 676, 702, 707, 742, 764, 780, 808, 823, 832, 845, 886, 893, 903, 911, 961, 974, 982, 991, 1001, 1013, 1048, 1090, 1100, 1117, 1127, 1141, 1146, 1167, 1171, 1186, 1199, 1226, 1239, 1242, 1279, 1286, 1311, 1332, 1333, 1348, 1362, 1383, 1403, 1438, 1455, 1478, 1520, 1537, 1563, 1619, 1638, 1642, 1658, 1698, 2960, 3037, 3075, 3092, 3166, 3181, 3184, 3190, 3197, 3202, 3210, 3223, 3550, 3835
Zero-point energy: 698.6 kJ/mol
Entropy at 298.15 K (vibrations below 60 cm^-1 counted as 60): 558.0 J/(mol K)
Rotational constants (GHz): 0.747, 0.134, 0.122

O/N=C/C[C@H]1C[C@](O)(F)CC[C@@H]1OCc1nn[nH]n1, C10H16FN5O3

35
O/N=C/C[C@H]1C[C@](O)(F)CC[C@@H]1OCc1nn[nH]n1
C 1.5103 0.6745 0.9850
H 2.4532 0.1880 1.2443
H -1.4300 0.6260 2.5012
C 1.1293 1.6271 2.1006
O 4.1235 -2.7148 -0.4920
H -0.0182 -1.9300 -0.6876
H 2.0520 -2.7802 0.5982
O 2.0723 2.6136 2.3128
C -1.2856 1.2414 1.6123
H -1.7989 -1.7034 -4.6738
H -0.4437 2.8987 2.7392
H -3.7310 -1.0367 -0.4557
H 1.6858 1.2678 0.0841
C -2.9238 -0.3263 -0.6131
H 0.9792 -0.6353 -1.3641
H 4.8284 -2.5006 -1.1064
C -0.2094 2.2881 1.8688
H -0.1047 2.9539 1.0108
H -2.2354 1.7315 1.3943
C -0.9013 0.3272 0.4582
C 2.0405 -2.0535 -0.2125
F 1.0298 0.8592 3.2692
N -1.9372 -1.1042 -3.8776
O -1.8934 -0.6841 0.2851
H 2.9372 2.1988 2.3735
H -0.8112 0.9155 -0.4640
C 0.4295 -0.3695 0.7111
C -2.4660 -0.4069 -2.0313
N -1.5824 0.1652 -3.8886
N -2.4929 -1.5204 -2.7545
H 0.3071 -0.9965 1.5995
N -1.9151 0.6288 -2.7112
C 0.8121 -1.2536 -0.4791
H -3.2931 0.6827 -0.4159
N 3.0828 -1.8722 -0.9207

Frequencies (harmonic, cm-1): 12, 22, 43, 48, 54, 82, 109, 125, 160, 188, 215, 255, 281, 291, 321, 330, 346, 353, 371, 398, 416, 452, 464, 497, 504, 535, 570, 602, 614, 643, 705, 741, 761, 830, 835, 861, 877, 938, 952, 958, 981, 992, 1019, 1024, 1039, 1065, 1067, 1082, 1092, 1126, 1136, 1138, 1153, 1176, 1185, 1192, 1198, 1228, 1256, 1270, 1277, 1281, 1297, 1310, 1339, 1353, 1366, 1374, 1379, 1391, 1396, 1416, 1429, 1442, 1454, 1477, 1485, 1491, 1491, 1496, 1503, 1542, 1705, 3001, 3034, 3038, 3045, 3046, 3052, 3060, 3087, 3095, 3100, 3111, 3119, 3134, 3656, 3818, 3846
Zero-point energy: 742.4 kJ/mol
Entropy at 298.15 K (vibrations below 60 cm^-1 counted as 60): 574.0 J/(mol K)
Rotational constants (GHz): 0.421, 0.259, 0.184